**Computed proton affinities (isolated molecules, 298.15 K, ±0.5 kcal/mol)**

CC(=O)OCN(C=O)CS:

| ion formed | atom | proton affinity (kcal/mol) |
| --- | --- | --- |
| CC(=O)OCN(C=[OH+])CS | O | 210.2 |
| CC(=O)OCN(C=O)C[SH2+] | S | 196.6 |

CS(=O)C(CC=O)Cc1ccc(Cl)cc1:

| ion formed | atom | proton affinity (kcal/mol) |
| --- | --- | --- |
| CS(=[OH+])C(CC=O)Cc1ccc(Cl)cc1 | O | 219.8 |

CC1CCNC1[N+](=O)[O-]:

| ion formed | atom | proton affinity (kcal/mol) |
| --- | --- | --- |
| CC1CC[NH2+]C1[N+](=O)[O-] | N | 211.2 |